Computed tautomers (gas phase, 298.15 K, ±0.5 kcal/mol):

tautomer A: tautomer B | ΔH (A to B) (kcal/mol) | ΔG (A to B) (kcal/mol)
- CN(C)c1cc(C(N)=O)no1: CN(C)c1cc(C(=N)O)no1 | 12.5 | 13.1
- COC(=O)c1cc(C(N)=O)on1: COC(=O)c1cc(C(=N)O)on1 | 12.0 | 12.5